## Geometry, computed (gas phase, Å, at the energy minimum)

### COC(=O)c1ccc2ncc3nccnc3c2c1/C=N/O, C14H10N4O3

31
COC(=O)c1ccc2ncc3nccnc3c2c1/C=N/O
N 0.9383 -2.0387 2.7819
C 0.0599 -1.1844 -2.7382
H -2.3382 0.0303 -4.4882
O -0.0579 2.8224 -2.2326
H -1.2626 1.5407 -0.6627
H -1.3414 -1.3841 -4.9377
N 0.4808 1.6178 -1.7527
C 0.2643 -0.4625 1.0033
H -0.8034 3.6517 2.4249
C 0.7559 -1.1148 3.6691
N 0.1846 1.1005 4.3631
C 0.0621 -0.2480 -0.3862
O 0.8132 -1.6262 -3.5679
H 0.9678 -3.3123 -1.5387
C -0.4739 2.6520 2.6779
H -0.3301 3.0402 4.8055
C 0.2949 -1.2960 -1.2669
C 0.9591 -2.7556 0.5281
H -0.6000 0.2240 -4.8485
C -0.2104 2.3085 4.0176
C 0.7673 -2.5387 -0.8118
O -1.1150 -0.6104 -3.0232
C -1.3586 -0.4278 -4.4224
C 0.7065 -1.7280 1.4525
C 0.3283 0.2164 3.3525
C 0.0751 0.5531 2.0128
C -0.3237 1.0728 -0.9292
H 0.9372 -1.3522 4.7110
N -0.3385 1.7971 1.6852
H 1.3090 -3.7028 0.9106
H 0.6495 3.1551 -2.7892

Rotational constants (GHz): 0.568, 0.234, 0.173

### COC(=O)c1ccc2ncc3nccnc3c2c1/C=N\O, C14H10N4O3

31
COC(=O)c1ccc2ncc3nccnc3c2c1/C=N\O
C 1.9755 0.7175 -0.0391
C 0.4182 1.3059 -1.8118
H 3.2717 2.8390 -2.3801
O -2.4394 -2.2229 0.2644
O -1.7448 0.3043 2.1802
C 3.5347 0.2636 1.5481
C -2.7879 -1.0238 -0.2118
C -3.5251 -2.9781 0.8131
C 2.9074 1.5479 -0.6840
H 5.4475 1.2555 1.3121
C -0.8432 1.2595 -2.4244
H 0.5423 -1.7401 1.2648
H -2.1072 0.3598 3.0668
C 2.5311 2.2122 -1.8969
C -0.3861 -0.2060 -0.0585
N 4.1552 1.7471 -0.2087
O -3.9263 -0.6367 -0.2916
C -1.8480 0.5099 -1.8699
C -0.1871 -0.9471 1.2153
H 3.8125 -0.2572 2.4556
N 2.3152 0.0636 1.0928
N 1.3617 2.1032 -2.4382
H -3.0909 -3.9154 1.1398
H -3.9607 -2.4422 1.6525
H -0.9876 1.8353 -3.3264
C 4.4561 1.1097 0.9038
C 0.6572 0.5804 -0.6198
H -4.2892 -3.1449 0.0589
N -0.8119 -0.7411 2.3078
H -2.8332 0.4777 -2.3118
C -1.6178 -0.2363 -0.7033

Rotational constants (GHz): 0.636, 0.229, 0.181

### COC(=O)c1ccc2ncsc2c1, C9H7NO2S

20
COC(=O)c1ccc2ncsc2c1
C 0.5139 -1.6278 -3.6392
C 0.4849 0.9458 1.7967
H -0.3971 2.2525 4.8925
H -2.7753 0.1000 1.3081
N -1.3165 1.3084 3.2720
C -0.8913 0.8089 2.0537
H 1.2603 -2.3909 -3.4368
H 0.9788 -0.8113 -4.1851
O 2.0195 -0.5092 -1.8275
C 0.8423 -0.5967 -1.5768
C -0.3097 1.8037 3.9145
S 1.2419 1.7276 3.1392
O -0.0494 -1.1475 -2.4138
H -0.3174 -2.0408 -4.1984
H -1.7796 -0.7263 -0.8207
C -1.7196 0.2015 1.1047
C -1.1619 -0.2541 -0.0729
C 1.0528 0.4873 0.6119
H 2.1068 0.5815 0.3960
C 0.2165 -0.1126 -0.3182

Rotational constants (GHz): 2.120, 0.378, 0.322